Bond dissociation enthalpies, computed (gas phase, 298.15 K, some bonds left out, ±0.02 eV)

COc1ncc(C#N)cn1:

| bond | radicals formed | bond dissociation enthalpy (eV) |
| --- | --- | --- |
| C-C | COc1nc[c]cn1 + [C]#N | 5.860 |
| C-O | C[O] + N#Cc1cn[c]nc1 | 4.757 |
| C-H | COc1n[c]c(C#N)cn1 + [H] | 4.675 |
| C-H | [CH2]Oc1ncc(C#N)cn1 + [H] | 4.312 |
| C-O | [CH3] + N#Cc1cnc([O])nc1 | 3.567 |

CNC(=O)COO:

| bond | radicals formed | bond dissociation enthalpy (eV) |
| --- | --- | --- |
| N-H | C[N]C(=O)COO + [H] | 4.675 |
| C-N | C[NH] + O=[C]COO | 4.252 |
| C-N | [CH3] + [NH]C(=O)COO | 4.171 |
| C-H | [CH2]NC(=O)COO + [H] | 4.060 |
| O-H | CNC(=O)CO[O] + [H] | 3.793 |
| C-O | [CH2]C(=O)NC + [O]O | 2.903 |
| O-O | CNC(=O)C[O] + [OH] | 1.880 |

C#CC=C=CC1CO1:

| bond | radicals formed | bond dissociation enthalpy (eV) |
| --- | --- | --- |
| C-H | [C]#CC=C=CC1CO1 + [H] | 5.679 |
| C-C | [C]#C + [CH]=C=CC1CO1 | 4.939 |
| C-H | C#CC=C=CC1[CH]O1 + [H] | 4.502 |
| C-H | C#CC=C=C[C]1CO1 + [H] | 4.212 |
| C-H | C#CC=C=[C]C1CO1 + [H] | 3.699 |
| C-H | C#C[C]=C=CC1CO1 + [H] | 3.559 |
| C-C | [CH]=C=CC#C + [CH]1CO1 | 3.514 |

CC#Cc1cc([N+](=O)[O-])on1:

| bond | radicals formed | bond dissociation enthalpy (eV) |
| --- | --- | --- |
| C-C | [C]#CC + O=[N+]([O-])c1c[c]no1 | 6.214 |
| C-C | [CH3] + [C]#Cc1cc([N+](=O)[O-])on1 | 5.589 |
| C-H | CC#Cc1[c]c([N+](=O)[O-])on1 + [H] | 5.364 |
| C-H | [CH2]C#Cc1cc([N+](=O)[O-])on1 + [H] | 3.908 |
| C-N | CC#Cc1c[c]on1 + O=[N+][O-] | 3.013 |

C=CCO[N+](=O)[O-]:

| bond | radicals formed | bond dissociation enthalpy (eV) |
| --- | --- | --- |
| C-H | [CH]=CCO[N+](=O)[O-] + [H] | 4.845 |
| C-H | C=[C]CO[N+](=O)[O-] + [H] | 4.760 |
| C-C | [CH]=C + [CH2]O[N+](=O)[O-] | 4.338 |
| C-H | C=C[CH]O[N+](=O)[O-] + [H] | 3.681 |
| C-O | [CH2]C=C + [O][N+](=O)[O-] | 2.927 |
| N-O | C=CC[O] + O=[N+][O-] | 1.797 |

O=C(CO)OCCc1ccccc1:

| bond | radicals formed | bond dissociation enthalpy (eV) |
| --- | --- | --- |
| C-H | O=C(CO)OCCc1cc[c]cc1 + [H] | 4.900 |
| C-H | O=C(CO)OCCc1c[c]ccc1 + [H] | 4.887 |
| C-H | O=C(CO)OCCc1[c]cccc1 + [H] | 4.884 |
| O-H | [O]CC(=O)OCCc1ccccc1 + [H] | 4.756 |
| C-C | [CH2]COC(=O)CO + [c]1ccccc1 | 4.511 |
| C-O | O=[C]CO + [O]CCc1ccccc1 | 4.419 |
| C-H | O=C(CO)O[CH]Cc1ccccc1 + [H] | 4.293 |
| C-O | [O]C(=O)CO + [CH2]Cc1ccccc1 | 4.063 |
| C-O | [CH2]C(=O)OCCc1ccccc1 + [OH] | 3.945 |
| C-C | O=[C]OCCc1ccccc1 + [CH2]O | 3.944 |
| C-H | O=C(CO)OC[CH]c1ccccc1 + [H] | 3.887 |
| C-H | O=C([CH]O)OCCc1ccccc1 + [H] | 3.673 |
| C-C | [CH2]OC(=O)CO + [CH2]c1ccccc1 | 3.406 |

NC(=O)CC(=O)C=CCC(=O)O:

| bond | radicals formed | bond dissociation enthalpy (eV) |
| --- | --- | --- |
| N-H | [NH]C(=O)CC(=O)C=CCC(=O)O + [H] | 4.944 |
| O-H | NC(=O)CC(=O)C=CCC([O])=O + [H] | 4.782 |
| C-H | NC(=O)CC(=O)C=[C]CC(=O)O + [H] | 4.763 |
| C-O | NC(=O)CC(=O)C=CC[C]=O + [OH] | 4.757 |
| C-H | NC(=O)CC(=O)[C]=CCC(=O)O + [H] | 4.754 |
| C-N | [NH2] + O=[C]CC(=O)C=CCC(=O)O | 4.365 |
| C-C | NC(=O)C[C]=O + [CH]=CCC(=O)O | 4.237 |
| C-C | [CH]=CC(=O)CC(N)=O + [CH2]C(=O)O | 4.194 |
| C-H | NC(=O)[CH]C(=O)C=CCC(=O)O + [H] | 3.940 |
| C-C | N[C]=O + [CH2]C(=O)C=CCC(=O)O | 3.555 |
| C-C | [CH2]C(N)=O + O=[C]C=CCC(=O)O | 3.517 |
| C-H | NC(=O)CC(=O)C=C[CH]C(=O)O + [H] | 3.514 |
| C-C | [CH2]C=CC(=O)CC(N)=O + O=[C]O | 3.236 |

C[Si](C)(C)C1(NS(=O)(=O)c2cc[nH]c2)CCOCOCC1:

| bond | radicals formed | bond dissociation enthalpy (eV) |
| --- | --- | --- |
| C-H | C[Si](C)(C)C1(NS(=O)(=O)c2[c]c[nH]c2)CCOCOCC1 + [H] | 5.252 |
| C-H | C[Si](C)(C)C1(NS(=O)(=O)c2c[c][nH]c2)CCOCOCC1 + [H] | 5.209 |
| C-H | C[Si](C)(C)C1(NS(=O)(=O)c2[c][nH]cc2)CCOCOCC1 + [H] | 5.128 |
| C-H | [CH2][Si](C)(C)C1(NS(=O)(=O)c2cc[nH]c2)CCOCOCC1 + [H] | 4.350 |
| C-H | C[Si](C)(C)C1(NS(=O)(=O)c2cc[nH]c2)CCO[CH]OCC1 + [H] | 4.267 |
| N-H | C[Si](C)(C)C1(NS(=O)(=O)C2=C[N]C=C2)CCOCOCC1 + [H] | 4.242 |
| N-H | C[Si](C)(C)C1([N]S(=O)(=O)c2cc[nH]c2)CCOCOCC1 + [H] | 4.130 |
| C-H | C[Si](C)(C)C1(NS(=O)(=O)c2cc[nH]c2)[CH]COCOCC1 + [H] | 4.109 |
| C-H | C[Si](C)(C)C1(NS(=O)(=O)c2cc[nH]c2)C[CH]OCOCC1 + [H] | 4.044 |
| C-S | C[Si](C)(C)C1(N[S](=O)=O)CCOCOCC1 + [c]1cc[nH]c1 | 3.959 |
| C-Si | [CH3] + C[Si](C)C1(NS(=O)(=O)c2cc[nH]c2)CCOCOCC1 | 3.911 |
| C-N | C[Si](C)(C)[C]1CCOCOCC1 + [NH]S(=O)(=O)c1cc[nH]c1 | 3.490 |
| C-Si | C[Si](C)C + O=S(=O)(N[C]1CCOCOCC1)c1cc[nH]c1 | 3.246 |
| N-S | C[Si](C)(C)C1([NH])CCOCOCC1 + O=[S](=O)c1cc[nH]c1 | 2.849 |